Reaction energies, calculated (gas phase, 298.15 K, ±3 kJ/mol)

reaction: type, ΔH (kJ/mol), Gibbs energy of reaction (kJ/mol)
CC(C)c1ccc(N)o1 + ClCl = CC(CCl)c1ccc(N)o1 + Cl: chlorination of a saturated carbon, -121, -119
CC(C)c1ccc(N)o1 + O[N+](=O)[O-] = CC(C)c1oc(N)cc1[N+](=O)[O-] + O: nitration of the aromatic ring with nitric acid, -124, -117
CC(C)c1ccc(N)o1 + O[N+](=O)[O-] = CC(C)c1cc([N+](=O)[O-])c(N)o1 + O: nitration of the aromatic ring with nitric acid, -149, -141
CC(C)c1ccc(N)o1 + ClCl = CC(C)c1oc(N)cc1Cl + Cl: chlorination of the aromatic ring, -116, -114
CC(C)c1ccc(S)o1 + C = CC + CCc1ccc(S)o1: exchange of groups with methane, 18, 12
CC(C)c1ccc(S)o1 + ClCl = CC(C)c1cc(Cl)c(S)o1 + Cl: chlorination of the aromatic ring, -106, -106
CC(C)c1ccc(S)o1 + O[N+](=O)[O-] = CC(C)c1cc([N+](=O)[O-])c(S)o1 + O: nitration of the aromatic ring with nitric acid, -121, -114
CC(C)c1ccc(S)o1 + ClCl = CC(CCl)c1ccc(S)o1 + Cl: chlorination of a saturated carbon, -117, -116
CC(C)c1ccco1 + ClCl = CC(C)c1ccc(Cl)o1 + Cl: chlorination of the aromatic ring, -112, -110
CC(C)c1ccco1 + O[N+](=O)[O-] = CC(C)c1occc1[N+](=O)[O-] + O: nitration of the aromatic ring with nitric acid, -119, -113
CC(C)c1ccco1 + ClCl = CC(CCl)c1ccco1 + Cl: chlorination of a saturated carbon, -119, -117
CC(C)c1ccco1 + C = CCC + Cc1ccco1: exchange of groups with methane, 15, 8